Deprotonation enthalpies (computed, gas phase, 298.15 K, ±0.019 eV)

COC(=N)CCO:

ion formed: atom; deprotonation enthalpy (eV)
COC(=N)CC[O-]: O; 15.855

COC(=N)CN:

COC(=N)C[NH-]: N; 16.704